**Calculated binding of pairs of molecules (gas phase, best geometry found, against the relaxed molecules far apart, from a machine-learned potential, ±0.1 kcal/mol)**

pair: energy gained on contact (kcal/mol); closest contact
C=NC(=O)CO with OC=O: 11.4; O···H 1.75 Å
O=CCC=O with CCl: 5.0; O···H 2.55 Å
OC(Cl)Cl with COC: 11.0; H···O 1.69 Å
F[C@@H]1N[C@@H]1[SiH3] with ClC(Cl)Cl: 5.6; N···H 2.25 Å